**Calculated enthalpies of isomers (isolated molecules, 298.15 K)**

**C8H7BrO (±0.8 kJ/mol)**

isomer: ΔH relative to the lowest isomer listed (kJ/mol)
- Br/C=C\Oc1ccccc1: 0
- Br/C=C/Oc1ccccc1: 3

**C13H17ClO (±1 kJ/mol)**

- CC(C)(C)/C=C(\O)Cc1ccc(Cl)cc1: 0
- CC(C)(C)/C=C(/O)Cc1ccc(Cl)cc1: 11

**C8H8N4O3S (±3 kJ/mol)**

- O=S(=O)(Nc1ccccc1O)c1nc[nH]n1: 0
- NC(=O)NC(=S)Nc1ccc([N+](=O)[O-])cc1: 66
- CNc1ccccc1S(=O)(=O)c1nnno1: 235

**C12H18O (±1 kJ/mol)**

- O=C1[C@H](C2CCC2)CC[C@H]1C1CC1: 0
- O=C1[C@@H](C2CC2)CC[C@H]1C1CCC1: 2